Conformers, calculated (gas phase, atoms numbered as in the SMILES, hydrogens last, ±0.4 kJ/mol)

C[C@H]1CC[C@H](C)C1OC(=O)c1ccccc1:

conformer: shape | energy above the lowest (kJ/mol)
- 1: C5-C7-O8-C9 168°; C7-O8-C9-O10 -1°; O8-C9-C11-C12 -2° | 0.0
- 2: C5-C7-O8-C9 76°; C7-O8-C9-O10 -1°; O8-C9-C11-C12 -180° | 1.6
- 3: C5-C7-O8-C9 93°; C7-O8-C9-O10 1°; O8-C9-C11-C12 1° | 3.3
- 4: C5-C7-O8-C9 -101°; C7-O8-C9-O10 0°; O8-C9-C11-C12 -178° | 7.7

C[C@H]1CC[C@@H](C)[C@H]1OC(=O)c1ccccc1:

- 1: C5-C7-O8-C9 -147°; C7-O8-C9-O10 0°; O8-C9-C11-C12 1° | 0.0
- 2: C5-C7-O8-C9 -104°; C7-O8-C9-O10 -2°; O8-C9-C11-C12 176° | 0.1
- 3: C5-C7-O8-C9 -80°; C7-O8-C9-O10 0°; O8-C9-C11-C12 -5° | 8.1
- 4: C5-C7-O8-C9 62°; C7-O8-C9-O10 -2°; O8-C9-C11-C12 -179° | 21.2